**Computed electron affinities of radicals (isolated molecules, 298.15 K, ±2 kJ/mol)**

radical	anion	electron affinity (kJ/mol)
[NH]c1cnc(C2CC2)cn1	[NH-]c1cnc(C2CC2)cn1	207.6
[CH2]S(=O)(=O)c1ccc2nc(C(C)(C)C)[nH]c2c1	[CH2-]S(=O)(=O)c1ccc2nc(C(C)(C)C)[nH]c2c1	221.2
CC(=O)[CH]OC(=O)NCCO	CC(=O)[CH-]OC(=O)NCCO	243.9
CC(=O)COC(=O)NCC[O]	CC(=O)COC(=O)NCC[O-]	259.7
[CH2]C(=O)COC(=O)NCCO	[CH2-]C(=O)COC(=O)NCCO	264.1
O=C(NCO)NC[S]	O=C(NCO)NC[S-]	275.0
[O]CNC(=O)NCS	O=C(NC[O-])NCS	294.0
[C]#CN1CC(Br)CC1=O	[C-]#CN1CC(Br)CC1=O	294.4
O=C([N]CO)NCS	O=C([N-]CO)NCS	294.7
O=C([N]CS)NCO	O=C([N-]CS)NCO	296.5
CC(=O)COC(=O)[N]CCO	CC(=O)COC(=O)[N-]CCO	324.9
CC(C)(C)C1=Nc2ccc(S(C)(=O)=O)cc2[N]1	CC(C)(C)c1nc2ccc(S(C)(=O)=O)cc2[n-]1	361.7